## Reaction enthalpies from bond strengths, calculated (isolated molecules, 298.15 K, bond dissociation enthalpies in kJ/mol, ±2 kJ/mol)

O=[N+]([O-])c1ccccc1CO + N → NCc1ccccc1[N+](=O)[O-] + O
Broken: C-O in O=[N+]([O-])c1ccccc1CO 349.5, N-H in N 448.6
Formed: C-N in NCc1ccccc1[N+](=O)[O-] 312.3, O-H in O 496.4
ΔH = 798.1 - 808.7 = -10.6 kJ/mol